# Heats of reaction, computed (isolated molecules, 298.15 K, ±0.6 kcal/mol)

| reaction | type | heat of reaction (kcal/mol) | Gibbs energy of reaction (kcal/mol) |
| --- | --- | --- | --- |
| CN(C)c1cnc[nH]1 + ClCl (chlorine) = CN(CCl)c1cnc[nH]1 + Cl (hydrogen chloride) | chlorination of a saturated carbon | -34.0 | -33.4 |
| CN(C)c1cnc[nH]1 + O[N+](=O)[O-] (nitric acid) = CN(C)c1[nH]cnc1[N+](=O)[O-] + O (water) | nitration of the aromatic ring with nitric acid | -28.5 | -26.8 |
| CN(C)c1cnc[nH]1 + ClCl (chlorine) = CN(C)c1cnc(Cl)[nH]1 + Cl (hydrogen chloride) | chlorination of the aromatic ring | -27.8 | -27.4 |
| CN(C)c1cnc[nH]1 + O[N+](=O)[O-] (nitric acid) = CN(C)c1cnc([N+](=O)[O-])[nH]1 + O (water) | nitration of the aromatic ring with nitric acid | -28.6 | -27.3 |
| CN(C)c1cnc[nH]1 + ClCl (chlorine) = CN(C)c1[nH]cnc1Cl + Cl (hydrogen chloride) | chlorination of the aromatic ring | -28.0 | -27.5 |